Reaction enthalpies from bond strengths (calculated, isolated molecules, 298.15 K, bond dissociation enthalpies in kJ/mol, ±2 kJ/mol)

N#CCC=NC[N+](=O)[O-] + hydrogen ([H][H]) -> O=[NH+][O-] + CN=CCC#N: ΔH -38.9 kJ/mol
  broken: N-C in N#CCC=NC[N+](=O)[O-] 193.7, H-H in hydrogen ([H][H]) 435.4
  formed: N-H in O=[NH+][O-] 294.5, C-H in CN=CCC#N 373.5

N#CCN=CCC(F)(F)F + hydrogen ([H][H]) -> N=CCC(F)(F)F + acetonitrile (CC#N): ΔH -67.9 kJ/mol
  broken: N-C in N#CCN=CCC(F)(F)F 275.1, H-H in hydrogen ([H][H]) 435.4
  formed: N-H in N=CCC(F)(F)F 375.3, C-H in acetonitrile (CC#N) 403.1

N#CCN=CCC(N)=O + hydrogen sulfide (S) -> N#CCS + N=CCC(N)=O: ΔH 2.7 kJ/mol
  broken: C-N in N#CCN=CCC(N)=O 276.8, S-H in hydrogen sulfide (S) 380.5
  formed: C-S in N#CCS 269.4, N-H in N=CCC(N)=O 385.2

N#CCN=CCCc1ccccc1 + bromine (BrBr) -> bromobenzene (Brc1ccccc1) + N#CCN=CCCBr: ΔH -14.0 kJ/mol
  broken: C-C in N#CCN=CCCc1ccccc1 433.0, Br-Br in bromine (BrBr) 192.5
  formed: C-Br in bromobenzene (Brc1ccccc1) 343.3, C-Br in N#CCN=CCCBr 296.2